**Conformers (calculated, isolated molecules, atoms numbered as in the SMILES, hydrogens last, from a machine-learned potential, ±0.1 kcal/mol)**

C=CC/C=C(/O)CC(C)(C)C

conformer: shape, ΔE (kcal/mol)
1: C1-C2-C3-C4 6°; C2-C3-C4-C5 -122°; C4-C5-O6-H18 -1°; C4-C5-C7-C8 96°; C5-C7-C8-C9 173°, 0.00
2: C1-C2-C3-C4 -118°; C2-C3-C4-C5 -121°; C4-C5-O6-H18 1°; C4-C5-C7-C8 -95°; C5-C7-C8-C9 -175°, 0.08
3: C1-C2-C3-C4 -116°; C2-C3-C4-C5 -123°; C4-C5-O6-H18 -2°; C4-C5-C7-C8 100°; C5-C7-C8-C9 -60°, 0.09
4: C1-C2-C3-C4 -9°; C2-C3-C4-C5 105°; C4-C5-O6-H18 -2°; C4-C5-C7-C8 100°; C5-C7-C8-C9 -65°, 0.13
5: C1-C2-C3-C4 125°; C2-C3-C4-C5 -111°; C4-C5-O6-H18 1°; C4-C5-C7-C8 -97°; C5-C7-C8-C9 -57°, 0.73

C=CC/C=C(\O)CC(C)(C)C

1: C1-C2-C3-C4 121°; C2-C3-C4-C5 -59°; C4-C5-O6-H18 15°; C4-C5-C7-C8 -105°; C5-C7-C8-C9 177°, 0.00
2: C1-C2-C3-C4 -121°; C2-C3-C4-C5 59°; C4-C5-O6-H18 -15°; C4-C5-C7-C8 -101°; C5-C7-C8-C9 60°, 0.04
3: C1-C2-C3-C4 -122°; C2-C3-C4-C5 59°; C4-C5-O6-H18 -14°; C4-C5-C7-C8 110°; C5-C7-C8-C9 70°, 0.07
4: C1-C2-C3-C4 -123°; C2-C3-C4-C5 55°; C4-C5-O6-H18 -14°; C4-C5-C7-C8 -110°; C5-C7-C8-C9 51°, 0.09
5: C1-C2-C3-C4 3°; C2-C3-C4-C5 67°; C4-C5-O6-H18 -16°; C4-C5-C7-C8 99°; C5-C7-C8-C9 56°, 0.09

C=CCNC(=O)NBr

1: C1-C2-C3-N4 -121°; C2-C3-N4-C5 -97°; C3-N4-C5-O6 -8°; N4-C5-N7-Br8 31°, 0.00
2: C1-C2-C3-N4 -121°; C2-C3-N4-C5 -129°; C3-N4-C5-O6 2°; N4-C5-N7-Br8 -32°, 0.05
3: C1-C2-C3-N4 121°; C2-C3-N4-C5 99°; C3-N4-C5-O6 6°; N4-C5-N7-Br8 32°, 0.09
4: C1-C2-C3-N4 -119°; C2-C3-N4-C5 -80°; C3-N4-C5-O6 -12°; N4-C5-N7-Br8 165°, 2.46
5: C1-C2-C3-N4 7°; C2-C3-N4-C5 -87°; C3-N4-C5-O6 -13°; N4-C5-N7-Br8 165°, 2.72